**Enthalpies of isomers of C8H17OPS (computed, isolated molecules, 298.15 K, machine-learned potential, ±2 kJ/mol)**

isomer: enthalpy above the lowest of these (kJ/mol)
- CC(C)COC(=S)CP(C)C: 0
- CC[C@@H]1CCO[C@H](P(C)C)S1: 15
- CC(C)CC(=S)OCP(C)C: 17
- CP(C)[C@@H]1CC[C@@H]([S@@](C)=O)C1: 43
- CP(C)[C@@H]1CCCCOCS1: 44